Bonds broken and formed, calculated (isolated molecules, 298.15 K, bond dissociation enthalpies in kJ/mol, machine-learned potential, ±3 kJ/mol):

CC(=O)OC1CCCC(C)C1 + hydrogen bromide (Br) → CC(=O)OC1CCCC(Br)C1 + methane (C); broken C-C in CC(=O)OC1CCCC(C)C1 373.8, Br-H in hydrogen bromide (Br) 364.7; formed C-Br in CC(=O)OC1CCCC(Br)C1 299.4, C-H in methane (C) 438.0; ΔH 738.5 - 737.4 = 1.1 kJ/mol

CC(=O)OC1CCCC(Cc2ccccc2)C1 + chlorine (ClCl) → CC(=O)OC1CCCC(C(Cl)c2ccccc2)C1 + hydrogen chloride (Cl); broken C-H in CC(=O)OC1CCCC(Cc2ccccc2)C1 370.2, Cl-Cl in chlorine (ClCl) 242.0; formed C-Cl in CC(=O)OC1CCCC(C(Cl)c2ccccc2)C1 302.8, H-Cl in hydrogen chloride (Cl) 431.1; ΔH 612.2 - 733.9 = -121.7 kJ/mol